Computed isomers (isolated molecules, 298.15 K, ±0.2 kcal/mol):

C7H10O2:

isomer                     ΔH relative to the lowest isomer listed (kcal/mol)
O=C[C@@H]1CC[C@@H](C=O)C1  0.0
O=C[C@@H]1CC[C@H](C=O)C1   0.4

C11H14OS:

isomer                         ΔH relative to the lowest isomer listed (kcal/mol)
CS[C@@H]1CO[C@@H](c2ccccc2)C1  0.0
CS[C@@H]1CO[C@H](c2ccccc2)C1   0.3